## Computed proton affinities (gas phase, 298.15 K, ±0.6 kcal/mol)

### O=CCOc1cccc(C2CC2)c1

ion formed	atom	proton affinity (kcal/mol)
O=CC[OH+]c1cccc(C2CC2)c1	O	194.2
[OH+]=CCOc1cccc(C2CC2)c1	O	192.9

### O=CCOc1cccc(CO)c1

ion formed	atom	proton affinity (kcal/mol)
O=CCOc1cccc(C[OH2+])c1	O	195.7
O=CC[OH+]c1cccc(CO)c1	O	194.6
OCc1cccc(OCC=[OH+])c1	O	193.6

### O=CCOc1cccc(Cl)c1

ion formed	atom	proton affinity (kcal/mol)
[OH+]=CCOc1cccc(Cl)c1	O	188.3
O=CC[OH+]c1cccc(Cl)c1	O	187.7

### O=CCOc1cccc(F)c1

ion formed	atom	proton affinity (kcal/mol)
[OH+]=CCOc1cccc(F)c1	O	188.2
O=CC[OH+]c1cccc(F)c1	O	187.5

### O=CCOc1cccc([N+](=O)[O-])c1

ion formed	atom	proton affinity (kcal/mol)
O=[N+]([O-])c1cccc(OCC=[OH+])c1	O	184.8
O=CC[OH+]c1cccc([N+](=O)[O-])c1	O	182.3

### O=Cc1cccc(OCC(=O)O)c1

ion formed	atom	proton affinity (kcal/mol)
O=C(O)COc1cccc(C=[OH+])c1	O	201.0
O=Cc1cccc(OCC(O)=[OH+])c1	O	192.6
O=Cc1cccc([OH+]CC(=O)O)c1	O	188.3

### O=Cc1cccc(OCC(F)(F)F)c1

ion formed	atom	proton affinity (kcal/mol)
[OH+]=Cc1cccc(OCC(F)(F)F)c1	O	197.7
O=Cc1cccc([OH+]CC(F)(F)F)c1	O	173.7

### O=Cc1cccc(OCC2CC2)c1

ion formed	atom	proton affinity (kcal/mol)
[OH+]=Cc1cccc(OCC2CC2)c1	O	202.1
O=Cc1cccc([OH+]CC2CC2)c1	O	191.6